**Conformers of CCCNC(=O)Cc1ccccc1 (calculated, gas phase, atoms numbered as in the SMILES, hydrogens last, machine-learned potential, ±0.004 eV)**

conformer	shape	ΔE (eV)
1	C1-C2-C3-N4 -62°; C2-C3-N4-C5 -85°; C3-N4-C5-O6 -5°; N4-C5-C7-C8 -21°; C5-C7-C8-C9 -82°	0.000
2	C1-C2-C3-N4 178°; C2-C3-N4-C5 -83°; C3-N4-C5-O6 -4°; N4-C5-C7-C8 -10°; C5-C7-C8-C9 -83°	0.007
3	C1-C2-C3-N4 -180°; C2-C3-N4-C5 80°; C3-N4-C5-O6 4°; N4-C5-C7-C8 -1°; C5-C7-C8-C9 -94°	0.008
4	C1-C2-C3-N4 62°; C2-C3-N4-C5 -99°; C3-N4-C5-O6 -7°; N4-C5-C7-C8 -78°; C5-C7-C8-C9 -61°	0.036
5	C1-C2-C3-N4 178°; C2-C3-N4-C5 -78°; C3-N4-C5-O6 -10°; N4-C5-C7-C8 -84°; C5-C7-C8-C9 -65°	0.051